## Computed heats of reaction (isolated molecules, 298.15 K, from a machine-learned potential, ±0.9 kcal/mol)

reaction	type	heat of reaction (kcal/mol)	ΔG (kcal/mol)
CC(Cl)Oc1cc(Cl)[nH]n1 + hydrogen chloride, Cl → CCOc1cc(Cl)[nH]n1 + chlorine, ClCl	reverse of the chlorination of a saturated carbon	31.5	30.5
ethane, CC + COc1cc(Cl)[nH]n1 → CCOc1cc(Cl)[nH]n1 + methane, C	reverse of the exchange of groups with methane	-5.8	-5.1
ClCCOc1cc(Cl)[nH]n1 + hydrogen chloride, Cl → CCOc1cc(Cl)[nH]n1 + chlorine, ClCl	reverse of the chlorination of a saturated carbon	26.9	26.1
CCOc1n[nH]c(Cl)c1Cl + hydrogen chloride, Cl → CCOc1cc(Cl)[nH]n1 + chlorine, ClCl	reverse of the chlorination of the aromatic ring	24.5	24.1
CCOc1n[nH]c(Cl)c1[N+](=O)[O-] + water, O → CCOc1cc(Cl)[nH]n1 + nitric acid, O[N+](=O)[O-]	reverse of the nitration of the aromatic ring with nitric acid	22.9	21.4
CC(Cl)Oc1cc(F)n[nH]1 + hydrogen chloride, Cl → CCOc1cc(F)n[nH]1 + chlorine, ClCl	reverse of the chlorination of a saturated carbon	31.0	30.0
CCOc1[nH]nc(F)c1[N+](=O)[O-] + water, O → CCOc1cc(F)n[nH]1 + nitric acid, O[N+](=O)[O-]	reverse of the nitration of the aromatic ring with nitric acid	21.7	20.1
Fc1cc(OCCCl)[nH]n1 + hydrogen chloride, Cl → CCOc1cc(F)n[nH]1 + chlorine, ClCl	reverse of the chlorination of a saturated carbon	25.9	25.6
ethane, CC + COc1cc(F)n[nH]1 → CCOc1cc(F)n[nH]1 + methane, C	reverse of the exchange of groups with methane	-6.1	-5.4
CCOc1[nH]nc(F)c1Cl + hydrogen chloride, Cl → CCOc1cc(F)n[nH]1 + chlorine, ClCl	reverse of the chlorination of the aromatic ring	22.0	21.2
CCOc1cc2c(C(O)O)c(C)oc2cc1NC(=O)c1ncco1 → CCOc1cc2c(C=O)c(C)oc2cc1NC(=O)c1ncco1 + water, O	reverse of the hydration of the carbonyl group	0.9	-10.3
CCOc1cc2c(C=NC)c(C)oc2cc1NC(=O)c1ncco1 + water, O → CCOc1cc2c(C=O)c(C)oc2cc1NC(=O)c1ncco1 + methylamine, CN	reverse of the imine formation with methylamine	3.1	2.0
CCOc1cc2c(C(O)OC)c(C)oc2cc1NC(=O)c1ncco1 → CCOc1cc2c(C=O)c(C)oc2cc1NC(=O)c1ncco1 + methanol, CO	reverse of the addition of methanol to the carbonyl group	5.9	-6.9
CCOc1cc2c(C(O)C#N)c(C)oc2cc1NC(=O)c1ncco1 → CCOc1cc2c(C=O)c(C)oc2cc1NC(=O)c1ncco1 + hydrogen cyanide, C#N	reverse of the addition of hydrogen cyanide to the carbonyl group	7.2	-3.4
CCOc1cc2c(C=O)c(C)oc2cc1N + O=C(O)c1ncco1 → CCOc1cc2c(C=O)c(C)oc2cc1NC(=O)c1ncco1 + water, O	reverse of the hydrolysis of the C(=O)-N bond	-8.4	-6.4
CCOc1cc2c(C=NO)c(C)oc2cc1NC(=O)c1ncco1 + water, O → CCOc1cc2c(C=O)c(C)oc2cc1NC(=O)c1ncco1 + hydroxylamine, NO	reverse of the oxime formation	12.3	10.9
CCOc1c(OC(F)(F)F)cc2c(c1[N+](=O)[O-])COC(S)C2 + water, O → CCOc1cc2c(cc1OC(F)(F)F)CC(S)OC2 + nitric acid, O[N+](=O)[O-]	reverse of the nitration of the aromatic ring with nitric acid	22.9	21.7
CCOc1cc2c(c([N+](=O)[O-])c1OC(F)(F)F)CC(S)OC2 + water, O → CCOc1cc2c(cc1OC(F)(F)F)CC(S)OC2 + nitric acid, O[N+](=O)[O-]	reverse of the nitration of the aromatic ring with nitric acid	22.1	20.6
ethane, CC + COc1cc2c(cc1OC(F)(F)F)CC(S)OC2 → CCOc1cc2c(cc1OC(F)(F)F)CC(S)OC2 + methane, C	reverse of the exchange of groups with methane	-6.1	-5.1
FC(F)(F)Oc1cc2c(cc1OCCCl)COC(S)C2 + hydrogen chloride, Cl → CCOc1cc2c(cc1OC(F)(F)F)CC(S)OC2 + chlorine, ClCl	reverse of the chlorination of a saturated carbon	26.7	26.1
CCOc1cc2c(c(Cl)c1OC(F)(F)F)CC(S)OC2 + hydrogen chloride, Cl → CCOc1cc2c(cc1OC(F)(F)F)CC(S)OC2 + chlorine, ClCl	reverse of the chlorination of the aromatic ring	26.7	25.8
CCOc1cc2c(cc1OC(F)(F)F)C(Cl)C(S)OC2 + hydrogen chloride, Cl → CCOc1cc2c(cc1OC(F)(F)F)CC(S)OC2 + chlorine, ClCl	reverse of the chlorination of a saturated carbon	28.6	28.0
CCOc1c(OC(F)(F)F)cc2c(c1Cl)COC(S)C2 + hydrogen chloride, Cl → CCOc1cc2c(cc1OC(F)(F)F)CC(S)OC2 + chlorine, ClCl	reverse of the chlorination of the aromatic ring	26.8	26.4
CCOc1cc2cnc([N+](=O)[O-])cc2nc1CO + water, O → CCOc1cc2cnccc2nc1CO + nitric acid, O[N+](=O)[O-]	reverse of the nitration of the aromatic ring with nitric acid	28.4	26.9
CCOc1cc2cnc(Cl)cc2nc1CO + hydrogen chloride, Cl → CCOc1cc2cnccc2nc1CO + chlorine, ClCl	reverse of the chlorination of the aromatic ring	30.0	29.4
CCOc1cc2cnccc2nc1C(O)Cl + hydrogen chloride, Cl → CCOc1cc2cnccc2nc1CO + chlorine, ClCl	reverse of the chlorination of a saturated carbon	32.2	31.4
ethane, CC + COc1cc2cnccc2nc1CO → CCOc1cc2cnccc2nc1CO + methane, C	reverse of the exchange of groups with methane	-6.2	-5.4
CC(Cl)Oc1cc2cnccc2nc1CO + hydrogen chloride, Cl → CCOc1cc2cnccc2nc1CO + chlorine, ClCl	reverse of the chlorination of a saturated carbon	31.5	30.5
CCOc1c(CO)nc2ccncc2c1Cl + hydrogen chloride, Cl → CCOc1cc2cnccc2nc1CO + chlorine, ClCl	reverse of the chlorination of the aromatic ring	24.4	24.0
CCOc1cc2cnccc2nc1C=O + hydrogen, [H][H] → CCOc1cc2cnccc2nc1CO	reverse of the loss of hydrogen from the alcohol	-25.0	-16.2
CCOc1cc2c([N+](=O)[O-])nccc2nc1CO + water, O → CCOc1cc2cnccc2nc1CO + nitric acid, O[N+](=O)[O-]	reverse of the nitration of the aromatic ring with nitric acid	27.1	25.7